Torsional energies, calculated (gas phase, the rest relaxed at each angle, atoms numbered as in the SMILES, hydrogens last, machine-learned potential, ±0.004 eV)

C[S@@](=O)CC1CC1

S2-C4-C5-C6 angle (degrees): torsional energy (eV)
-165: 0.001
-150: 0.030
-135: 0.112
-120: 0.173
-105: 0.197
-90: 0.185
-75: 0.175
-60: 0.191
-45: 0.159
-30: 0.129
-15: 0.120
0: 0.123
15: 0.119
30: 0.093
45: 0.047
60: 0.009
75: 0.000
90: 0.021
105: 0.063
120: 0.108
135: 0.131
150: 0.115
165: 0.070
180: 0.022

C[C@@H](Br)P(C)C

C1-C2-P4-C5 angle (degrees): torsional energy (eV)
-165: 0.111
-150: 0.188
-135: 0.226
-120: 0.190
-105: 0.110
-90: 0.036
-75: 0.000
-60: 0.017
-45: 0.088
-30: 0.194
-15: 0.280
0: 0.283
15: 0.214
30: 0.142
45: 0.104
60: 0.102
75: 0.136
90: 0.199
105: 0.249
120: 0.240
135: 0.173
150: 0.093
165: 0.048
180: 0.055

c1coc([C@@H]2C[C@@H]2C2CC2)c1

O3-C4-C5-C6 angle (degrees): torsional energy (eV)
-165: 0.043
-150: 0.076
-135: 0.107
-120: 0.107
-105: 0.085
-90: 0.056
-75: 0.038
-60: 0.036
-45: 0.042
-30: 0.043
-15: 0.033
0: 0.020
15: 0.015
30: 0.028
45: 0.059
60: 0.100
75: 0.136
90: 0.146
105: 0.118
120: 0.067
135: 0.022
150: 0.000
165: 0.001
180: 0.017